Computed tautomeric equilibria (isolated molecules, 298.15 K, ±0.3 to 0.7 kcal/mol)

tautomer A: tautomer B, ΔH (A to B) (kcal/mol), ΔG (A to B) (kcal/mol), B at equilibrium (%)
COc1ccc(C=CN(C)CNC(C)=O)cc1: C=C(O)NCN(C)C=Cc1ccc(OC)cc1, 25.9, 26.5, <1
COc1ccc(C=CN(C)CNC(C)=O)cc1: COc1ccc(C=CN(C)CN=C(C)O)cc1, 12.6, 13.7, <1
CC(=O)c1cccc(C(=O)CBr)c1: CC(=O)c1cccc(C(O)=CBr)c1, 7.4, 7.4, <1
CC(=O)c1cccc(C(=O)CBr)c1: C=C(O)c1cccc(C(O)=CBr)c1, 19.6, 19.9, <1
CC(=O)c1cccc(C(=O)CBr)c1: C=C(O)c1cccc(C(=O)CBr)c1, 12.0, 12.4, <1
CC(=O)CCC=S: CC(=O)CC=CS, -1.3, -0.8, 78
CC(=O)CCC=S: C=C(O)CC=CS, 11.1, 11.9, <1
CC(=O)CCC=S: C=C(O)CCC=S, 11.9, 12.6, <1
CC(=O)CCC=S: CC(O)=CC=CS, 4.7, 4.7, <1
CCC(=O)C=C(O)C(N)=O: CCC(=O)CC(=O)C(=N)O, 17.3, 17.0, <1
CCC(=O)C=C(O)C(N)=O: CCC(=O)C=C(O)C(=N)O, 12.4, 12.7, <1
CCC(=O)C=C(O)C(N)=O: CC=C(O)C=C(O)C(N)=O, 14.3, 13.8, <1
CCC(=O)C=C(O)C(N)=O: C=CC(=O)CC(=O)C(N)O, 30.6, 30.7, <1
O=C(O)C(CCC1CC1)CC(F)(F)F: OC(O)=C(CCC1CC1)CC(F)(F)F, 22.1, 22.8, <1
CC(=O)CC(C)(C)S: C=C(O)CC(C)(C)S, 12.5, 13.0, <1
CC(=O)CC(C)(C)S: CC(O)=CC(C)(C)S, 8.7, 9.3, <1
C=CCC(=O)N(C)CC(C)C: C=CC=C(O)N(C)CC(C)C, 17.9, 18.5, <1
O=C=CC=Cc1cccs1: OC#CC=Cc1cccs1, 31.1, 29.7, <1